# Conformers (computed, isolated molecules, atoms numbered as in the SMILES, hydrogens last, from a machine-learned potential, ±0.004 eV)

## C=C/C=C(/C)C(=O)c1ccc(C)cc1

| conformer | shape | energy above the lowest (eV) |
| --- | --- | --- |
| 1 | C1-C2-C3-C4 179°; C3-C4-C6-O7 124°; C4-C6-C8-C9 169° | 0.000 |
| 2 | C1-C2-C3-C4 -179°; C3-C4-C6-O7 -123°; C4-C6-C8-C9 -170° | 0.000 |
| 3 | C1-C2-C3-C4 179°; C3-C4-C6-O7 -121°; C4-C6-C8-C9 -172° | 0.001 |
| 4 | C1-C2-C3-C4 -178°; C3-C4-C6-O7 -69°; C4-C6-C8-C9 -18° | 0.037 |
| 5 | C1-C2-C3-C4 -179°; C3-C4-C6-O7 -75°; C4-C6-C8-C9 167° | 0.038 |

## C=C/C=C(\C)C(=O)c1ccc(C)cc1

| conformer | shape | energy above the lowest (eV) |
| --- | --- | --- |
| 1 | C1-C2-C3-C4 -180°; C3-C4-C6-O7 -151°; C4-C6-C8-C9 -149° | 0.000 |
| 2 | C1-C2-C3-C4 -180°; C3-C4-C6-O7 34°; C4-C6-C8-C9 29° | 0.096 |
| 3 | C1-C2-C3-C4 179°; C3-C4-C6-O7 -36°; C4-C6-C8-C9 -28° | 0.096 |
| 4 | C1-C2-C3-C4 -36°; C3-C4-C6-O7 149°; C4-C6-C8-C9 -35° | 0.135 |
| 5 | C1-C2-C3-C4 -36°; C3-C4-C6-O7 -151°; C4-C6-C8-C9 -147° | 0.145 |

## CC#C/C=C/Cc1ccc(C)cc1

| conformer | shape | energy above the lowest (eV) |
| --- | --- | --- |
| 1 | C4-C5-C6-C7 0°; C5-C6-C7-C8 89° | 0.000 |
| 2 | C4-C5-C6-C7 0°; C5-C6-C7-C8 -89° | 0.001 |
| 3 | C4-C5-C6-C7 -119°; C5-C6-C7-C8 65° | 0.007 |
| 4 | C4-C5-C6-C7 -121°; C5-C6-C7-C8 -98° | 0.014 |
| 5 | C4-C5-C6-C7 -121°; C5-C6-C7-C8 -97° | 0.014 |

## CC#C/C=C\Cc1ccc(C)cc1

| conformer | shape | energy above the lowest (eV) |
| --- | --- | --- |
| 1 | C4-C5-C6-C7 -110°; C5-C6-C7-C8 -115° | 0.000 |
| 2 | C4-C5-C6-C7 -110°; C5-C6-C7-C8 66° | 0.000 |
| 3 | C4-C5-C6-C7 -109°; C5-C6-C7-C8 67° | 0.001 |
| 4 | C4-C5-C6-C7 109°; C5-C6-C7-C8 -66° | 0.003 |
| 5 | C4-C5-C6-C7 -114°; C5-C6-C7-C8 -108° | 0.004 |